Conformers of C[Si](C)(C)CO[SiH2]c1cccs1 (computed, isolated molecules, atoms numbered as in the SMILES, hydrogens last, machine-learned potential, ±0.1 kcal/mol)

conformer  shape                                                                         ΔE (kcal/mol)
1          C1-Si2-C5-O6 -179°; Si2-C5-O6-Si7 160°; C5-O6-Si7-C8 -54°; O6-Si7-C8-C9 121°  0.00
2          C1-Si2-C5-O6 -177°; Si2-C5-O6-Si7 -125°; C5-O6-Si7-C8 64°; O6-Si7-C8-C9 88°   0.05
3          C1-Si2-C5-O6 76°; Si2-C5-O6-Si7 -116°; C5-O6-Si7-C8 74°; O6-Si7-C8-C9 -102°   0.43
4          C1-Si2-C5-O6 60°; Si2-C5-O6-Si7 -121°; C5-O6-Si7-C8 -56°; O6-Si7-C8-C9 121°   0.85
5          C1-Si2-C5-O6 64°; Si2-C5-O6-Si7 -108°; C5-O6-Si7-C8 -47°; O6-Si7-C8-C9 120°   1.00